Computed conformers (isolated molecules, atoms numbered as in the SMILES, hydrogens last, ±0.4 kJ/mol)

FC(F)(F)O[C@H]1C[C@@H]1Cc1ccccc1

conformer: shape, relative energy (kJ/mol)
1: F1-C2-O5-C6 -59°; C2-O5-C6-C7 -157°; C7-C8-C9-C10 -38°; C8-C9-C10-C11 -89°, 0.00
2: F1-C2-O5-C6 -177°; C2-O5-C6-C7 -155°; C7-C8-C9-C10 -153°; C8-C9-C10-C11 -83°, 1.16
3: F1-C2-O5-C6 -177°; C2-O5-C6-C7 -155°; C7-C8-C9-C10 83°; C8-C9-C10-C11 -93°, 2.15
4: F1-C2-O5-C6 58°; C2-O5-C6-C7 87°; C7-C8-C9-C10 84°; C8-C9-C10-C11 85°, 3.38

CCCNCCN

1: C1-C2-C3-N4 -180°; C2-C3-N4-C5 -177°; C3-N4-C5-C6 -177°; N4-C5-C6-N7 62°; C5-C6-N7-H20 69°, 0.00
2: C1-C2-C3-N4 64°; C2-C3-N4-C5 178°; C3-N4-C5-C6 177°; N4-C5-C6-N7 -62°; C5-C6-N7-H20 -69°, 0.83
3: C1-C2-C3-N4 -63°; C2-C3-N4-C5 -176°; C3-N4-C5-C6 -79°; N4-C5-C6-N7 -58°; C5-C6-N7-H20 45°, 1.93
4: C1-C2-C3-N4 64°; C2-C3-N4-C5 -178°; C3-N4-C5-C6 -174°; N4-C5-C6-N7 -55°; C5-C6-N7-H20 -162°, 1.96
5: C1-C2-C3-N4 179°; C2-C3-N4-C5 178°; C3-N4-C5-C6 -178°; N4-C5-C6-N7 -179°; C5-C6-N7-H20 61°, 4.62

CS(=O)(=O)c1cccc(C(=O)OCCl)c1

1: C1-S2-C5-C6 91°; C8-C9-C10-O11 -1°; C9-C10-O12-C13 176°; C10-O12-C13-Cl14 -84°, 0.00
2: C1-S2-C5-C6 -92°; C8-C9-C10-O11 -1°; C9-C10-O12-C13 177°; C10-O12-C13-Cl14 -83°, 1.26
3: C1-S2-C5-C6 97°; C8-C9-C10-O11 -175°; C9-C10-O12-C13 -177°; C10-O12-C13-Cl14 85°, 1.56
4: C1-S2-C5-C6 95°; C8-C9-C10-O11 3°; C9-C10-O12-C13 -179°; C10-O12-C13-Cl14 -175°, 7.23
5: C1-S2-C5-C6 92°; C8-C9-C10-O11 -179°; C9-C10-O12-C13 179°; C10-O12-C13-Cl14 180°, 7.76

F[C@H]1C[C@H]1/C=C/c1cccs1

1: C3-C4-C5-C6 -142°; C5-C6-C7-C8 -180°, 0.00
2: C3-C4-C5-C6 -143°; C5-C6-C7-C8 13°, 4.25
3: C3-C4-C5-C6 -25°; C5-C6-C7-C8 175°, 6.31